# Enthalpies of homolysis, computed (isolated molecules, 298.15 K, some bonds left out, ±2 kJ/mol)

## C=CCOC(Cl)C=C

bond: radicals formed | enthalpy of homolysis (kJ/mol)
C-H: [CH]=CC(Cl)OCC=C + hydrogen atom ([H]) | 469.6
C-H: [CH]=CCOC(Cl)C=C + hydrogen atom ([H]) | 466.9
C-H: C=[C]C(Cl)OCC=C + hydrogen atom ([H]) | 461.9
C-H: C=[C]COC(Cl)C=C + hydrogen atom ([H]) | 457.7
C-C: vinyl radical ([CH]=C) + [CH2]OC(Cl)C=C | 414.7
C-C: C=CCO[CH]Cl + vinyl radical ([CH]=C) | 413.5
C-H: C=CCO[C](Cl)C=C + hydrogen atom ([H]) | 354.9
C-H: C=C[CH]OC(Cl)C=C + hydrogen atom ([H]) | 346.9
C-O: C=CC[O] + C=C[CH]Cl | 309.8
C-O: allyl radical ([CH2]C=C) + C=CC([O])Cl | 306.1
C-Cl: C=C[CH]OCC=C + chlorine atom ([Cl]) | 289.6

## CC(C)(C)c1nccc(C(F)(F)F)n1

C-F: CC(C)(C)c1nccc([C](F)F)n1 + fluorine atom ([F]) | 494.0
C-H: CC(C)(C)c1nc[c]c(C(F)(F)F)n1 + hydrogen atom ([H]) | 485.2
C-H: CC(C)(C)c1n[c]cc(C(F)(F)F)n1 + hydrogen atom ([H]) | 446.4
C-H: [CH2]C(C)(C)c1nccc(C(F)(F)F)n1 + hydrogen atom ([H]) | 430.9
C-C: CC(C)(C)c1n[c]ccn1 + F[C](F)F | 427.4
C-C: tert-butyl radical (C[C](C)C) + FC(F)(F)c1ccn[c]n1 | 420.2

## C1Cc2nonc2N1

C-H: [CH]1Cc2nonc2N1 + hydrogen atom ([H]) | 387.2
N-H: C1Cc2nonc2[N]1 + hydrogen atom ([H]) | 373.1
C-H: [CH]1CNc2nonc21 + hydrogen atom ([H]) | 367.2

## N#CC1CC(C(N)=O)C(=O)O1

N-H: N#CC1CC(C([NH])=O)C(=O)O1 + hydrogen atom ([H]) | 483.3
C-C: [C]#N + NC(=O)C1C[CH]OC1=O | 471.2
C-N: N#CC1CC([C]=O)C(=O)O1 + amino radical ([NH2]) | 440.4
C-H: N#CC1[CH]C(C(N)=O)C(=O)O1 + hydrogen atom ([H]) | 424.7
C-H: N#CC1C[C](C(N)=O)C(=O)O1 + hydrogen atom ([H]) | 379.8
C-H: N#C[C]1CC(C(N)=O)C(=O)O1 + hydrogen atom ([H]) | 374.1
C-C: N#CC1C[CH]C(=O)O1 + N[C]=O | 352.6